## Bond dissociation enthalpy by substituent, calculated (isolated molecules, 298.15 K, from a machine-learned potential, ±0.018 eV)

| substituent | molecule | product | bond dissociation enthalpy (eV) |
| --- | --- | --- | --- |
| formyl | N#CC(C=O)CC=O | N#CC([CH]C=O)C=O + [H] | 4.097 |
| ethyl | CCCC(C#N)C=O | CC[CH]C(C#N)C=O + [H] | 4.307 |
| trifluoromethoxy | N#CC(C=O)COC(F)(F)F | N#CC([CH]OC(F)(F)F)C=O + [H] | 4.346 |
| fluoro | N#CC(C=O)CF | N#CC([CH]F)C=O + [H] | 4.382 |
| fluoromethyl | N#CC(C=O)CCF | N#CC([CH]CF)C=O + [H] | 4.418 |
| H | CC(C#N)C=O | [CH2]C(C#N)C=O + [H] | 4.483 |